Calculated geometry and vibrations (isolated molecules, Å, at the energy minimum)

**C#CCC(C)(C)[C@@]1(/C=N/O)CN[C@](F)(CC(C)(C)C)[C@@H](P(C)C)C1, C19H34FN2OP**

58
C#CCC(C)(C)[C@@]1(/C=N/O)CN[C@](F)(CC(C)(C)C)[C@@H](P(C)C)C1
C -3.9528 -2.3967 -2.2049
C -3.2944 -1.4840 -2.6387
C -2.5316 -0.3664 -3.1912
C -0.9884 -0.4427 -3.0897
C -0.4815 0.8339 -3.7728
C -0.5048 -1.6446 -3.9025
C -0.4712 -0.5324 -1.6015
C -0.6204 -1.9451 -1.0946
N 0.3972 -2.6815 -0.8867
O -0.0008 -3.9481 -0.4186
C 0.9977 -0.0860 -1.5031
N 1.5245 -0.0377 -0.1459
C 0.7468 0.7744 0.7528
F 0.8023 2.0734 0.2311
C 1.3357 0.7985 2.1560
C 2.8456 1.0172 2.3722
C 3.0164 1.3551 3.8559
C 3.6565 -0.2469 2.0814
C 3.3900 2.1745 1.5382
C -0.7477 0.3856 0.7667
P -1.7872 1.4847 1.8717
C -3.4785 0.9594 1.3654
C -1.7473 0.5269 3.4466
C -1.2954 0.3720 -0.6651
H -4.5238 -3.2059 -1.8219
H -2.8847 0.5608 -2.7369
H -2.7738 -0.2965 -4.2541
H -0.6920 1.7281 -3.1854
H 0.5891 0.7916 -3.9604
H -0.9775 0.9441 -4.7379
H -0.7372 -1.4911 -4.9574
H -0.9846 -2.5684 -3.5816
H 0.5728 -1.7756 -3.8096
H -1.6164 -2.3345 -0.9005
H 0.8366 -4.4071 -0.3245
H 1.6439 -0.7416 -2.0840
H 1.0888 0.9186 -1.9054
H 1.6055 -0.9750 0.2266
H 0.8042 1.6026 2.6723
H 1.0498 -0.1342 2.6536
H 4.0723 1.4839 4.0973
H 2.6211 0.5580 4.4893
H 2.4954 2.2800 4.1081
H 3.6541 -0.4847 1.0210
H 4.6916 -0.0999 2.3943
H 3.2610 -1.1008 2.6369
H 4.4339 2.3535 1.8025
H 3.3335 1.9498 0.4756
H 2.8288 3.0908 1.7223
H -0.8003 -0.6339 1.1690
H -4.1723 1.3389 2.1158
H -3.5849 -0.1260 1.3102
H -3.7564 1.3959 0.4083
H -0.8042 0.6618 3.9702
H -1.9139 -0.5392 3.2786
H -2.5425 0.9058 4.0891
H -1.3048 1.3924 -1.0574
H -2.3238 0.0147 -0.6471

Frequencies (harmonic, cm-1): 32, 37, 42, 51, 57, 79, 90, 94, 119, 123, 135, 159, 185, 193, 208, 212, 225, 237, 244, 246, 260, 266, 270, 278, 292, 295, 298, 301, 312, 317, 330, 341, 352, 368, 376, 388, 389, 392, 400, 403, 418, 440, 458, 492, 520, 542, 574, 585, 596, 646, 653, 673, 688, 716, 739, 766, 778, 805, 832, 841, 866, 880, 884, 898, 915, 926, 934, 941, 950, 954, 957, 960, 963, 968, 978, 979, 1010, 1024, 1031, 1034, 1050, 1069, 1089, 1117, 1124, 1151, 1173, 1180, 1198, 1203, 1237, 1246, 1254, 1268, 1279, 1294, 1296, 1310, 1314, 1330, 1332, 1348, 1354, 1365, 1375, 1390, 1394, 1401, 1404, 1410, 1428, 1430, 1440, 1460, 1468, 1471, 1475, 1479, 1483, 1484, 1488, 1490, 1493, 1494, 1500, 1503, 1504, 1510, 1516, 1517, 1523, 1532, 1690, 2170, 2999, 3013, 3018, 3020, 3022, 3022, 3030, 3033, 3035, 3038, 3043, 3066, 3080, 3084, 3086, 3093, 3099, 3104, 3104, 3106, 3107, 3108, 3110, 3121, 3128, 3130, 3134, 3135, 3138, 3142, 3146, 3459, 3542, 3842
Zero-point energy: 1328.1 kJ/mol
Entropy at 298.15 K (vibrations below 60 cm^-1 counted as 60): 742.4 J/(mol K)
Rotational constants (GHz): 0.308, 0.160, 0.139

**C#CCC(C)(C)[C@@]1(/C=N/O)CN[C@](F)(CC(C)(C)C)[C@H](P(C)C)C1, C19H34FN2OP**

58
C#CCC(C)(C)[C@@]1(/C=N/O)CN[C@](F)(CC(C)(C)C)[C@H](P(C)C)C1
C -6.1614 0.9716 -1.5664
C -5.0894 0.4533 -1.3773
C -3.7826 -0.1616 -1.1510
C -2.8447 0.6947 -0.2673
C -3.5717 1.0245 1.0404
C -2.5441 2.0078 -0.9931
C -1.5342 -0.1264 0.0018
C -1.8375 -1.2710 0.9347
N -1.7124 -2.4840 0.5690
O -1.9961 -3.3522 1.6369
C -0.9174 -0.6716 -1.3032
N 0.4576 -1.0979 -1.1329
C 1.3937 -0.0805 -0.7794
F 2.0017 0.3835 -1.9649
C 2.4991 -0.5980 0.1341
C 3.3619 -1.8152 -0.2596
C 2.5835 -3.1334 -0.2816
C 4.4361 -1.9243 0.8269
C 4.0485 -1.6168 -1.6095
C 0.6780 1.1628 -0.2093
P 1.8421 2.4623 0.4506
C 0.6894 3.8952 0.4516
C 1.8542 2.1327 2.2623
C -0.4484 0.7296 0.7255
H -7.1087 1.4189 -1.7380
H -3.9272 -1.1397 -0.6867
H -3.3184 -0.3359 -2.1224
H -3.9836 0.1321 1.5116
H -4.4031 1.6970 0.8358
H -2.9119 1.5162 1.7553
H -2.0275 1.8503 -1.9395
H -3.4823 2.5171 -1.2117
H -1.9399 2.6757 -0.3806
H -2.1147 -1.0518 1.9644
H -1.8771 -4.2176 1.2394
H -1.4845 -1.5248 -1.6647
H -0.9465 0.0894 -2.0813
H 0.5111 -1.9006 -0.5276
H 2.0462 -0.8056 1.1098
H 3.1850 0.2414 0.2752
H 1.9281 -3.2011 -1.1476
H 1.9891 -3.2620 0.6270
H 3.2842 -3.9680 -0.3347
H 3.9865 -2.0832 1.8094
H 5.1000 -2.7644 0.6204
H 5.0406 -1.0174 0.8720
H 3.3267 -1.5970 -2.4224
H 4.6040 -0.6789 -1.6316
H 4.7497 -2.4348 -1.7849
H 0.2430 1.6606 -1.0807
H 1.1872 4.7391 0.9286
H -0.2414 3.6992 0.9870
H 0.4586 4.1796 -0.5747
H 0.8564 2.0889 2.6998
H 2.4040 2.9448 2.7385
H 2.3816 1.2052 2.4797
H -0.0149 0.1442 1.5405
H -0.9063 1.5983 1.1964

Frequencies (harmonic, cm-1): 24, 27, 49, 57, 69, 72, 89, 93, 107, 130, 140, 152, 176, 185, 199, 209, 212, 225, 228, 246, 251, 255, 265, 269, 285, 292, 306, 311, 320, 325, 332, 347, 354, 365, 387, 388, 391, 401, 404, 412, 431, 437, 461, 470, 488, 542, 573, 588, 618, 641, 646, 654, 674, 688, 721, 753, 762, 789, 817, 824, 837, 879, 886, 892, 903, 912, 938, 949, 955, 957, 963, 964, 967, 972, 976, 990, 1000, 1018, 1034, 1035, 1053, 1074, 1091, 1115, 1129, 1148, 1179, 1193, 1205, 1213, 1242, 1248, 1253, 1263, 1281, 1289, 1295, 1315, 1315, 1322, 1331, 1334, 1348, 1351, 1376, 1384, 1398, 1402, 1408, 1410, 1426, 1433, 1440, 1463, 1466, 1472, 1478, 1481, 1482, 1487, 1491, 1492, 1493, 1498, 1504, 1508, 1512, 1514, 1517, 1520, 1526, 1537, 1690, 2173, 3010, 3016, 3021, 3022, 3029, 3031, 3032, 3038, 3042, 3044, 3047, 3064, 3081, 3087, 3091, 3095, 3097, 3100, 3106, 3106, 3107, 3113, 3115, 3117, 3122, 3123, 3124, 3125, 3128, 3136, 3136, 3462, 3607, 3840
Zero-point energy: 1327.5 kJ/mol
Entropy at 298.15 K (vibrations below 60 cm^-1 counted as 60): 746.5 J/(mol K)
Rotational constants (GHz): 0.300, 0.155, 0.126